A distorted molecule, computed positions (Å) and forces (eV/Å, ±0.009). Atoms in the order of the SMILES, hydrogens last

COc1ccc(P(=O)(O)O)cc1

Energy above the relaxed shape: 0.68 eV

atom	x (Å)	y (Å)	z (Å)	Fx (eV/Å)	Fy (eV/Å)	Fz (eV/Å)
C1	-3.51	-1.50	0.08	-1.06	-0.55	-1.38
O2	-2.51	-1.40	-0.92	0.60	0.73	0.59
C3	-1.37	-0.75	-0.54	-0.15	-0.15	0.69
C4	-1.17	-0.28	0.81	2.52	-0.08	-4.25
C5	0.08	0.32	1.07	-1.45	-0.02	1.63
C6	1.05	0.45	0.13	0.65	-0.50	-1.84
P7	2.57	1.22	0.55	1.29	0.00	-0.63
O8	2.66	1.75	1.91	-0.06	-0.17	0.40
O9	3.69	0.12	0.10	-1.43	0.80	0.30
O10	2.84	2.36	-0.54	-0.08	0.47	-0.15
C11	0.81	-0.05	-1.18	1.01	0.10	-1.58
C12	-0.38	-0.65	-1.56	0.79	2.35	6.71
H13	-3.20	-2.11	0.91	0.24	-0.30	0.43
H14	-4.33	-1.99	-0.46	0.24	0.08	0.54
H15	-3.89	-0.55	0.43	0.24	0.36	0.04
H16	-1.88	-0.37	1.52	-1.85	-0.21	1.92
H17	0.26	0.72	2.07	0.05	-0.13	-0.22
H18	4.57	0.42	0.34	0.20	0.13	0.07
H19	2.63	3.28	-0.26	0.09	-1.01	0.05
H20	1.61	0.05	-1.99	-0.97	-0.06	1.34
H21	-0.58	-1.02	-2.44	-0.85	-1.83	-4.67